Vibrations (computed, isolated molecules, harmonic)

O=C(C[C@H]1NC[C@H]2NCO[C@@H]2N1)c1ccc2ccccc2c1, C17H19N3O2:

Frequencies (harmonic, cm-1): 16, 31, 48, 75, 91, 99, 125, 177, 180, 190, 238, 246, 286, 322, 357, 366, 394, 407, 450, 468, 471, 487, 516, 522, 550, 566, 589, 593, 638, 654, 675, 698, 754, 764, 779, 782, 818, 826, 835, 856, 869, 879, 890, 939, 944, 960, 972, 974, 985, 996, 1001, 1005, 1029, 1036, 1053, 1072, 1104, 1115, 1124, 1148, 1153, 1161, 1168, 1178, 1182, 1186, 1204, 1226, 1230, 1234, 1259, 1277, 1288, 1296, 1312, 1342, 1376, 1381, 1388, 1393, 1397, 1406, 1416, 1421, 1429, 1442, 1454, 1471, 1472, 1504, 1504, 1520, 1548, 1550, 1617, 1640, 1674, 1733, 2963, 2974, 3012, 3025, 3045, 3084, 3092, 3098, 3107, 3177, 3180, 3181, 3190, 3195, 3207, 3208, 3496, 3560, 3564
Zero-point energy: 215.6 kcal/mol
Entropy at 298.15 K (vibrations below 60 cm^-1 counted as 60): 564.2 J/(mol K)
Rotational constants (GHz): 0.847, 0.106, 0.100

O=C(C[C@H]1NC[C@@H]2NCO[C@H]2N1)c1ccc2ccccc2c1, C17H19N3O2:

Frequencies (harmonic, cm-1): 19, 27, 48, 80, 92, 100, 133, 183, 188, 198, 220, 237, 279, 296, 360, 370, 396, 402, 414, 461, 468, 482, 522, 526, 545, 569, 595, 604, 640, 659, 688, 716, 757, 764, 781, 783, 817, 839, 859, 866, 885, 886, 894, 918, 945, 959, 968, 976, 994, 998, 1002, 1009, 1029, 1036, 1039, 1076, 1093, 1131, 1142, 1152, 1161, 1165, 1170, 1177, 1179, 1201, 1216, 1221, 1238, 1250, 1256, 1277, 1293, 1312, 1336, 1345, 1364, 1376, 1384, 1390, 1397, 1409, 1424, 1428, 1431, 1452, 1472, 1472, 1483, 1498, 1504, 1514, 1539, 1547, 1622, 1643, 1677, 1730, 2862, 2979, 3032, 3039, 3042, 3063, 3090, 3110, 3119, 3176, 3179, 3181, 3187, 3195, 3208, 3214, 3492, 3494, 3500
Zero-point energy: 215.6 kcal/mol
Entropy at 298.15 K (vibrations below 60 cm^-1 counted as 60): 563.8 J/(mol K)
Rotational constants (GHz): 0.937, 0.100, 0.094